# Calculated reaction enthalpies from bond strengths (isolated molecules, 298.15 K, bond dissociation enthalpies in kJ/mol, ±1.9 kJ/mol)

O=CC(Br)CO + OO (hydrogen peroxide) -> O=CO (formic acid) + OCC(O)Br: ΔH -317.8 kJ/mol
  broken: C-C in O=CC(Br)CO 346.2, O-O in OO (hydrogen peroxide) 209.5
  formed: C-O in O=CO (formic acid) 456.8, C-O in OCC(O)Br 416.7

OCC(Br)C(F)F + N (ammonia) -> NCO + FC(F)CBr: ΔH 29.5 kJ/mol
  broken: C-C in OCC(Br)C(F)F 369.6, N-H in N (ammonia) 448.6
  formed: C-N in NCO 368.7, C-H in FC(F)CBr 420.0